Computed bond lengths and angles of C#C[C@@](C)(Cc1c[nH]c(C(N)=O)n1)[C@@]12CCC[C@H]1CC[C@@H]1CC[C@H]12 (isolated molecules, atoms numbered as in the SMILES, hydrogens last):

bond: length (Å)
C1#C2: 1.208
C2-C3: 1.473
C3-C4: 1.547
C3-C5: 1.559
C5-C6: 1.492
C6:C7: 1.376
C7:N8: 1.367
N8:C9: 1.350
C9-C10: 1.476
C10-N11: 1.348
C10=O12: 1.221
C9:N13: 1.317
C3-C14: 1.578
C14-C15: 1.550
C15-C16: 1.555
C16-C17: 1.544
C17-C18: 1.523
C18-C19: 1.525
C19-C20: 1.544
C20-C21: 1.512
C21-C22: 1.543
C22-C23: 1.557
C23-C24: 1.550
N13:C6: 1.376
C18-C14: 1.565
C24-C21: 1.538
C24-C14: 1.540
C1-H25: 1.062
C4-H26: 1.088
C4-H27: 1.086
C4-H28: 1.087
C5-H29: 1.087
C5-H30: 1.088
C7-H31: 1.074
N8-H32: 1.005
N11-H33: 1.002
N11-H34: 1.004
C15-H35: 1.091
C15-H36: 1.086
C16-H37: 1.089
C16-H38: 1.089
C17-H39: 1.090
C17-H40: 1.087
C18-H41: 1.100
C19-H42: 1.092
C19-H43: 1.092
C20-H44: 1.092
C20-H45: 1.095
C21-H46: 1.087
C22-H47: 1.088
C22-H48: 1.091
C23-H49: 1.089
C23-H50: 1.089
C24-H51: 1.098

angle: value (degrees)
C1-C2-C3: 171.9
C2-C3-C4: 107.1
C2-C3-C5: 105.0
C2-C3-C14: 114.5
C4-C3-C5: 107.9
C4-C3-C14: 108.9
C5-C3-C14: 113.0
C3-C5-C6: 114.3
C5-C6-C7: 129.0
C5-C6-N13: 121.4
C7-C6-N13: 109.5
C6-C7-N8: 105.9
C7-N8-C9: 107.2
N8-C9-C10: 120.8